Tautomeric equilibria, calculated (gas phase, 298.15 K, ±0.2 to 0.7 kcal/mol):

{"tautomer_a": "COc1ccc(C2CCC(OC)C2=O)cc1", "tautomer_b": "COC1=C(O)C(c2ccc(OC)cc2)CC1", "delta_h_a_to_b_kcal_per_mol": 8.3, "delta_g_a_to_b_kcal_per_mol": 7.8, "b_at_equilibrium": "<1"}
{"tautomer_a": "COc1ccc(C2CCC(OC)C2=O)cc1", "tautomer_b": "COc1ccc(C2=C(O)C(OC)CC2)cc1", "delta_h_a_to_b_kcal_per_mol": 3.1, "delta_g_a_to_b_kcal_per_mol": 3.0, "b_at_equilibrium": "<1"}
{"tautomer_a": "CSc1cccc(C(=O)CN)c1", "tautomer_b": "CSc1cccc(C(O)=CN)c1", "delta_h_a_to_b_kcal_per_mol": 7.5, "delta_g_a_to_b_kcal_per_mol": 8.0, "b_at_equilibrium": "<1"}
{"tautomer_a": "CSc1cccc(C(=O)CN)c1", "tautomer_b": "CSc1cccc(C(O)C=N)c1", "delta_h_a_to_b_kcal_per_mol": 8.9, "delta_g_a_to_b_kcal_per_mol": 9.7, "b_at_equilibrium": "<1"}
{"tautomer_a": "CC(=O)NCNC(=O)C(N)Cc1ccccc1", "tautomer_b": "CC(=O)NCN=C(O)C(N)Cc1ccccc1", "delta_h_a_to_b_kcal_per_mol": 15.4, "delta_g_a_to_b_kcal_per_mol": 16.2, "b_at_equilibrium": "<1"}
{"tautomer_a": "CC(=O)NCNC(=O)C(N)Cc1ccccc1", "tautomer_b": "CC(O)=NCN=C(O)C(N)Cc1ccccc1", "delta_h_a_to_b_kcal_per_mol": 27.5, "delta_g_a_to_b_kcal_per_mol": 28.5, "b_at_equilibrium": "<1"}
{"tautomer_a": "CC(=O)NCNC(=O)C(N)Cc1ccccc1", "tautomer_b": "CC(=O)NCNC(O)C(=N)Cc1ccccc1", "delta_h_a_to_b_kcal_per_mol": 20.5, "delta_g_a_to_b_kcal_per_mol": 20.9, "b_at_equilibrium": "<1"}
{"tautomer_a": "CC(=O)NCNC(=O)C(N)Cc1ccccc1", "tautomer_b": "C=C(O)NCNC(O)=C(N)Cc1ccccc1", "delta_h_a_to_b_kcal_per_mol": 50.3, "delta_g_a_to_b_kcal_per_mol": 51.4, "b_at_equilibrium": "<1"}
{"tautomer_a": "O=C(CC=NO)n1ncnn1", "tautomer_b": "O=NCCC(=O)n1ncnn1", "delta_h_a_to_b_kcal_per_mol": 13.8, "delta_g_a_to_b_kcal_per_mol": 14.3, "b_at_equilibrium": "<1"}
{"tautomer_a": "O=C(CC=NO)n1ncnn1", "tautomer_b": "ON=CC=C(O)n1ncnn1", "delta_h_a_to_b_kcal_per_mol": 5.6, "delta_g_a_to_b_kcal_per_mol": 6.6, "b_at_equilibrium": "<1"}
{"tautomer_a": "O=C(CC=NO)n1ncnn1", "tautomer_b": "O=C(C=CNO)n1ncnn1", "delta_h_a_to_b_kcal_per_mol": 4.3, "delta_g_a_to_b_kcal_per_mol": 4.9, "b_at_equilibrium": "<1"}
{"tautomer_a": "O=C(CC=NO)n1ncnn1", "tautomer_b": "O=NCC=C(O)n1ncnn1", "delta_h_a_to_b_kcal_per_mol": 27.5, "delta_g_a_to_b_kcal_per_mol": 27.4, "b_at_equilibrium": "<1"}
{"tautomer_a": "CC#CC(N)C(=O)NC", "tautomer_b": "CC#CC(=N)C(O)NC", "delta_h_a_to_b_kcal_per_mol": 18.6, "delta_g_a_to_b_kcal_per_mol": 19.5, "b_at_equilibrium": "<1"}
{"tautomer_a": "CC#CC(N)C(=O)NC", "tautomer_b": "CC#CC(N)=C(O)NC", "delta_h_a_to_b_kcal_per_mol": 14.0, "delta_g_a_to_b_kcal_per_mol": 14.7, "b_at_equilibrium": "<1"}
{"tautomer_a": "CC#CC(N)C(=O)NC", "tautomer_b": "CC#CC(N)C(O)=NC", "delta_h_a_to_b_kcal_per_mol": 13.6, "delta_g_a_to_b_kcal_per_mol": 13.9, "b_at_equilibrium": "<1"}
{"tautomer_a": "CC(=O)NCCc1cccc(C(C)(C)C)c1", "tautomer_b": "C=C(O)NCCc1cccc(C(C)(C)C)c1", "delta_h_a_to_b_kcal_per_mol": 25.9, "delta_g_a_to_b_kcal_per_mol": 27.2, "b_at_equilibrium": "<1"}
{"tautomer_a": "CC(=O)NCCc1cccc(C(C)(C)C)c1", "tautomer_b": "CC(O)=NCCc1cccc(C(C)(C)C)c1", "delta_h_a_to_b_kcal_per_mol": 12.4, "delta_g_a_to_b_kcal_per_mol": 13.4, "b_at_equilibrium": "<1"}
{"tautomer_a": "O=C1OC(F)CC1C1CC1", "tautomer_b": "OC1=C(C2CC2)CC(F)O1", "delta_h_a_to_b_kcal_per_mol": 22.7, "delta_g_a_to_b_kcal_per_mol": 22.7, "b_at_equilibrium": "<1"}
{"tautomer_a": "O=C(O)NS", "tautomer_b": "OC(O)=NS", "delta_h_a_to_b_kcal_per_mol": 15.4, "delta_g_a_to_b_kcal_per_mol": 15.5, "b_at_equilibrium": "<1"}
{"tautomer_a": "CC(N)C(=O)OCC(F)(F)F", "tautomer_b": "CC(N)=C(O)OCC(F)(F)F", "delta_h_a_to_b_kcal_per_mol": 22.0, "delta_g_a_to_b_kcal_per_mol": 22.4, "b_at_equilibrium": "<1"}
{"tautomer_a": "CC(N)C(=O)OCC(F)(F)F", "tautomer_b": "C=C(N)C(O)OCC(F)(F)F", "delta_h_a_to_b_kcal_per_mol": 21.3, "delta_g_a_to_b_kcal_per_mol": 21.9, "b_at_equilibrium": "<1"}
{"tautomer_a": "CC(N)C(=O)OCC(F)(F)F", "tautomer_b": "CC(=N)C(O)OCC(F)(F)F", "delta_h_a_to_b_kcal_per_mol": 16.1, "delta_g_a_to_b_kcal_per_mol": 16.4, "b_at_equilibrium": "<1"}
{"tautomer_a": "COC(=O)CC(=O)C(C)=O", "tautomer_b": "C=C(O)C(=O)CC(=O)OC", "delta_h_a_to_b_kcal_per_mol": 6.0, "delta_g_a_to_b_kcal_per_mol": 7.0, "b_at_equilibrium": "<1"}
{"tautomer_a": "COC(=O)CC(=O)C(C)=O", "tautomer_b": "COC(=O)C=C(O)C(C)=O", "delta_h_a_to_b_kcal_per_mol": -2.6, "delta_g_a_to_b_kcal_per_mol": -1.4, "b_at_equilibrium": 92}
{"tautomer_a": "COC(=O)CC(=O)C(C)=O", "tautomer_b": "C=C(O)C(O)=CC(=O)OC", "delta_h_a_to_b_kcal_per_mol": 6.6, "delta_g_a_to_b_kcal_per_mol": 8.4, "b_at_equilibrium": "<1"}
{"tautomer_a": "COC(=O)CC(C)C1CCC(O)CSC1", "tautomer_b": "COC(O)=CC(C)C1CCC(O)CSC1", "delta_h_a_to_b_kcal_per_mol": 24.9, "delta_g_a_to_b_kcal_per_mol": 24.6, "b_at_equilibrium": "<1"}